Conformers of FC(F)[C@@H]1CC[C@@H]1C[C@H](c1ccccc1)C(F)(F)F (computed, gas phase, atoms numbered as in the SMILES, hydrogens last, from a machine-learned potential, ±0.004 eV)

| conformer | shape | energy above the lowest (eV) |
| --- | --- | --- |
| 1 | F1-C2-C4-C5 -69°; C6-C7-C8-C9 179°; C7-C8-C9-C10 -60°; C8-C9-C10-C11 121°; C8-C9-C16-F17 59° | 0.000 |
| 2 | F1-C2-C4-C5 -70°; C6-C7-C8-C9 75°; C7-C8-C9-C10 -65°; C8-C9-C10-C11 121°; C8-C9-C16-F17 -61° | 0.028 |
| 3 | F1-C2-C4-C5 45°; C6-C7-C8-C9 -179°; C7-C8-C9-C10 -63°; C8-C9-C10-C11 121°; C8-C9-C16-F17 58° | 0.033 |
| 4 | F1-C2-C4-C5 169°; C6-C7-C8-C9 60°; C7-C8-C9-C10 -168°; C8-C9-C10-C11 122°; C8-C9-C16-F17 173° | 0.089 |
| 5 | F1-C2-C4-C5 48°; C6-C7-C8-C9 84°; C7-C8-C9-C10 -68°; C8-C9-C10-C11 116°; C8-C9-C16-F17 58° | 0.091 |